# Reaction enthalpies from bond strengths (computed, gas phase, 298.15 K, bond dissociation enthalpies in kJ/mol, ±2 kJ/mol)

C#CCc1ccncc1 + S (hydrogen sulfide) -> SC#CCc1ccncc1 + [H][H] (hydrogen): ΔH 53 kJ/mol
  broken: C-H in C#CCc1ccncc1 556, S-H in S (hydrogen sulfide) 380
  formed: C-S in SC#CCc1ccncc1 448, H-H in [H][H] (hydrogen) 435